Conformers, calculated (isolated molecules, atoms numbered as in the SMILES, hydrogens last, ±0.4 kJ/mol)

CN1CCC(Cl)CC1

conformer: shape | energy above the lowest (kJ/mol)
1: C1 on N2 equatorial; Cl6 on C5 equatorial | 0.00
2: C1 on N2 equatorial; Cl6 on C5 axial | 0.99
3: C1 on N2 axial; Cl6 on C5 equatorial | 12.27
4: C1 on N2 axial; Cl6 on C5 axial | 14.82

CCC(O)(O)CCC(C)=O

1: C1-C2-C3-O4 176°; C2-C3-O4-H16 66°; C2-C3-O5-H17 163°; C2-C3-C6-C7 153°; C3-C6-C7-C8 67°; hydrogen bond O5-H···O10 1.83 Å | 0.00
2: C1-C2-C3-O4 -64°; C2-C3-O4-H16 164°; C2-C3-O5-H17 66°; C2-C3-C6-C7 151°; C3-C6-C7-C8 65°; hydrogen bond O4-H···O10 1.83 Å | 0.03
3: C1-C2-C3-O4 54°; C2-C3-O4-H16 162°; C2-C3-O5-H17 70°; C2-C3-C6-C7 155°; C3-C6-C7-C8 69°; hydrogen bond O4-H···O10 1.81 Å | 0.46
4: C1-C2-C3-O4 56°; C2-C3-O4-H16 162°; C2-C3-O5-H17 69°; C2-C3-C6-C7 153°; C3-C6-C7-C8 65°; hydrogen bond O4-H···O10 1.82 Å | 0.61
5: C1-C2-C3-O4 -51°; C2-C3-O4-H16 -68°; C2-C3-O5-H17 -165°; C2-C3-C6-C7 -151°; C3-C6-C7-C8 -63°; hydrogen bond O5-H···O10 1.85 Å | 2.33

N#C[C@@]1(C[N+](=O)[O-])CC[C@@]2(CCO)CC[C@@H](S)[C@@H](Br)[C@@]2(CO)[C@H]1Cl

1: C2-C3-C4-N5 167°; C3-C4-N5-O6 -103°; C9-C10-C11-C12 50°; C10-C11-C12-O13 171°; C11-C12-O13-H35 172°; C2 on C3 axial; C4 on C3 equatorial; C11 on C10 axial; C14 on C10 equatorial; C18 on C20 axial; C21 on C20 equatorial; Cl24 on C23 equatorial; C9 on C10 axial; C11 on C10 equatorial; S17 on C16 equatorial; Br19 on C18 axial; C21 on C20 axial; C23 on C20 equatorial | 0.00
2: C2-C3-C4-N5 170°; C3-C4-N5-O6 79°; C9-C10-C11-C12 133°; C10-C11-C12-O13 67°; C11-C12-O13-H35 75° | 9.18
3: C2-C3-C4-N5 -70°; C3-C4-N5-O6 -98°; C9-C10-C11-C12 55°; C10-C11-C12-O13 -80°; C11-C12-O13-H35 -176° | 9.65
4: C2-C3-C4-N5 -69°; C3-C4-N5-O6 -98°; C9-C10-C11-C12 52°; C10-C11-C12-O13 -177°; C11-C12-O13-H35 -65° | 12.19
5: C2-C3-C4-N5 56°; C3-C4-N5-O6 74°; C9-C10-C11-C12 52°; C10-C11-C12-O13 174°; C11-C12-O13-H35 70°; C2 on C3 axial; C4 on C3 equatorial; C11 on C10 axial; C14 on C10 equatorial; C18 on C20 axial; C21 on C20 equatorial; Cl24 on C23 equatorial; C9 on C10 axial; C11 on C10 equatorial; S17 on C16 equatorial; Br19 on C18 axial; C21 on C20 axial; C23 on C20 equatorial | 19.95